# Computed bond lengths and angles of C=C[C@H](C[C@H](C=C)C(F)F)S(C)(=O)=O (gas phase, atoms numbered as in the SMILES, hydrogens last)

bond: length (Å)
C1=C2: 1.332
C2-C3: 1.495
C3-C4: 1.534
C4-C5: 1.536
C5-C6: 1.502
C6=C7: 1.330
C5-C8: 1.514
C8-F9: 1.366
C8-F10: 1.355
C3-S11: 1.798
S11-C12: 1.765
S11=O13: 1.435
S11=O14: 1.436
C1-H15: 1.080
C1-H16: 1.082
C2-H17: 1.084
C3-H18: 1.089
C4-H19: 1.091
C4-H20: 1.092
C5-H21: 1.092
C6-H22: 1.086
C7-H23: 1.080
C7-H24: 1.082
C8-H25: 1.091
C12-H26: 1.088
C12-H27: 1.085
C12-H28: 1.086

angle: value (degrees)
C1-C2-C3: 123.4
C2-C3-C4: 112.7
C2-C3-S11: 110.3
C4-C3-S11: 106.2
C3-C4-C5: 114.7
C4-C5-C6: 109.3
C4-C5-C8: 111.7
C6-C5-C8: 109.1
C5-C6-C7: 124.0
C5-C8-F9: 110.9
C5-C8-F10: 110.3
F9-C8-F10: 106.3
C3-S11-C12: 104.0
C3-S11-O13: 107.6